**Enthalpies of isomers, calculated (isolated molecules, 298.15 K)**

**C5H10N2O4S (±0.9 kJ/mol)**

isomer: relative enthalpy (kJ/mol)
- CN[C@]1(S(N)(=O)=O)C[C@@H]1C(=O)O: 0.0
- CN[C@]1(S(N)(=O)=O)C[C@H]1C(=O)O: 1.3

**C16H25N3O2 (±1.3 kJ/mol)**

- Cc1nc(C(=O)[C@H]2CN[C@@H]3NCCC[C@H]32)oc1C(C)(C)C: 18.6
- Cc1nc(C(=O)[C@H]2CN[C@@H]3NCCC[C@@H]32)oc1C(C)(C)C: 0.0
- Cc1nc(C(=O)[C@H]2CN[C@H]3NCCC[C@@H]32)oc1C(C)(C)C: 1.1
- Cc1nc(C(=O)[C@H]2CN[C@H]3NCCC[C@H]32)oc1C(C)(C)C: 5.5

**C5H9ClN2 (±0.8 kJ/mol)**

- NC/C=C\C=N/CCl: 22.8
- NC/C=C/C=N/CCl: 0.0
- NC/C=C/C=N\CCl: 10.6
- NC/C=C\C=N\CCl: 10.5

**C7H11NS (±1.7 kJ/mol)**

- CC(C)c1ccc(N)s1: 7.6
- CCc1ccc(CN)s1: 16.6
- CCc1cscc1CN: 17.4
- Cc1cscc1N(C)C: 55.2
- CC(C)c1cscc1N: 0.0

**C7H5F3N2O2 (±3 kJ/mol)**

- CC(=O)c1ccnc(OC(F)(F)F)n1: 0.0
- CC(=O)Oc1cnc(C(F)(F)F)cn1: 9.4
- COC(=O)c1ccnc(C(F)(F)F)n1: 20.6
- FC(F)(F)Oc1nccc([C@H]2CO2)n1: 117.8

**C8H17NO2Si (±0.9 kJ/mol)**

- C[Si](C)(C)[C@H](O)/C=C\C(=O)CN: 2.9
- C[Si](C)(C)[C@H](O)/C=C/C(=O)CN: 0.0

**C5H9BO7 (±2 kJ/mol)**

- COC(=O)COC(=O)OCB(O)O: 63.3
- O=C(O)CCOC(=O)OCB(O)O: 0.0

**C11H22N2OSSi (±1.1 kJ/mol)**

- CC(=O)C[Si](C)(C)N1CC[C@H]2NCSC[C@H]21: 1.1
- CC(=O)C[Si](C)(C)N1CC[C@H]2NCSC[C@@H]21: 0.0